Calculated isomers (gas phase, 298.15 K):

C6H9NOS (±1.7 kJ/mol)

{"isomer": "CN(C)c1ccc(O)s1", "relative_enthalpy_kj_per_mol": 63.4}
{"isomer": "COc1ccc(CN)s1", "relative_enthalpy_kj_per_mol": 57.1}
{"isomer": "COCc1ccc(N)s1", "relative_enthalpy_kj_per_mol": 47.5}
{"isomer": "NCc1ccc(CO)s1", "relative_enthalpy_kj_per_mol": 13.2}
{"isomer": "Nc1ccc(CCO)s1", "relative_enthalpy_kj_per_mol": 0.0}

C7H8N2O2 (±2 kJ/mol)

{"isomer": "O/N=C/c1cccc(NO)c1", "relative_enthalpy_kj_per_mol": 295.3}
{"isomer": "O/N=C\\c1nc2c(o1)CCC2", "relative_enthalpy_kj_per_mol": 215.5}
{"isomer": "NC(=O)COc1cccnc1", "relative_enthalpy_kj_per_mol": 3.1}
{"isomer": "CC(=O)N/C=C\\c1ncco1", "relative_enthalpy_kj_per_mol": 0.0}

C7H9ClO2 (±0.8 kJ/mol)

{"isomer": "C=C(Cl)CO/C=C\\[C@@H]1CO1", "relative_enthalpy_kj_per_mol": 1.4}
{"isomer": "C=C(Cl)CO/C=C/[C@@H]1CO1", "relative_enthalpy_kj_per_mol": 0.0}

C11H13N2O2P (±1.1 kJ/mol)

{"isomer": "CP(C)[C@@H]1C(=O)NC(=O)[C@@H]1c1ccncc1", "relative_enthalpy_kj_per_mol": 7.1}
{"isomer": "CP(C)[C@@H]1C(=O)NC(=O)[C@H]1c1ccncc1", "relative_enthalpy_kj_per_mol": 0.0}